One bond to hydrogen stretched or pressed: calculated positions (Å) and forces (kcal/mol/Å, ±0.2); atoms in the order of the SMILES, hydrogens last

molecule,bond,relaxed length (Å),length (Å),"force on H, away from its neighbour (kcal/mol/Å)",energy above the relaxed shape (kcal/mol)
C=CC1=CCC[C@@H]1CC,C6–H17,1.089,0.959,146.6,8.4
NC(=O)c1ccc(C(=O)O)cc1,C6–H16,1.081,1.404,-112.3,24.4
C/N=C(/CCc1ccccc1)c1ccccc1,C11–H29,1.084,1.410,-108.1,23.8

C=CC1=CCC[C@@H]1CC

{"atoms": ["C", "C", "C", "C", "C", "C", "C", "C", "C", "H", "H", "H", "H", "H", "H", "H", "H", "H", "H", "H", "H", "H", "H"],
 "positions": [[0.301, -0.503, 2.88], [1.006, 0.347, 2.122], [0.974, 0.388, 0.67], [1.707, 1.216, -0.092], [1.434, 1.024, -1.556], [0.685, -0.321, -1.581], [0.054, -0.459, -0.183], [-1.385, 0.07, -0.127], [-2.388, -0.864, -0.792], [-0.364, -1.235, 2.443], [0.379, -0.484, 3.957], [1.662, 1.063, 2.605], [2.391, 1.957, 0.299], [0.815, 1.841, -1.94], [2.341, 1.008, -2.16], [1.406, -1.124, -1.734], [0.037, -0.374, -2.286], [0.053, -1.502, 0.147], [-1.411, 1.053, -0.604], [-1.669, 0.226, 0.915], [-2.154, -1.019, -1.845], [-3.399, -0.463, -0.733], [-2.385, -1.84, -0.305]],
 "forces": [[0.2, 0.3, 0.0], [-0.2, -0.3, 0.5], [-0.1, 0.0, -0.1], [0.0, 0.1, -0.2], [0.7, -0.1, 1.8], [95.1, 6.7, 101.9], [1.6, 0.6, 2.2], [0.1, -0.9, -0.3], [0.4, 0.7, -0.3], [-0.1, 0.0, -0.1], [0.0, -0.1, 0.0], [0.1, 0.0, 0.0], [0.0, 0.2, 0.2], [-0.1, -0.2, -0.1], [0.4, 0.0, -0.1], [1.6, 0.2, 2.0], [-99.8, -7.3, -107.2], [-0.1, 0.0, 0.1], [-0.2, 0.4, -0.1], [0.1, 0.0, -0.1], [0.1, -0.1, 0.0], [0.0, -0.2, -0.1], [-0.1, -0.2, 0.1]]}

NC(=O)c1ccc(C(=O)O)cc1

{"atoms": ["N", "C", "O", "C", "C", "C", "C", "C", "O", "O", "C", "C", "H", "H", "H", "H", "H", "H", "H"],
 "positions": [[0.712, -1.621, -3.046], [-0.266, -0.785, -2.593], [-1.185, -0.417, -3.298], [-0.159, -0.363, -1.158], [0.592, -1.069, -0.217], [0.646, -0.633, 1.098], [-0.047, 0.515, 1.477], [0.047, 0.943, 2.895], [0.68, 0.367, 3.744], [-0.657, 2.063, 3.153], [-0.804, 1.219, 0.541], [-0.862, 0.774, -0.77], [1.589, -1.683, -2.568], [0.708, -1.806, -4.034], [1.107, -1.979, -0.494], [1.382, -1.331, 2.069], [-0.525, 2.249, 4.091], [-1.341, 2.105, 0.845], [-1.451, 1.293, -1.513]],
 "forces": [[-0.3, -0.2, -1.4], [0.5, -0.3, 0.3], [-0.2, 0.2, 0.0], [-0.6, 1.2, 0.6], [4.4, -5.7, 3.0], [50.7, -48.7, 66.1], [4.8, -4.4, 6.3], [1.5, -1.2, 2.7], [-1.5, 2.2, -0.2], [-0.2, 0.1, -0.7], [0.5, -0.7, -1.0], [-0.9, 0.7, -1.1], [0.4, 0.1, 0.5], [-0.2, 0.2, 0.7], [-0.4, 0.7, -0.2], [-59.2, 56.7, -76.7], [0.0, 0.0, 0.4], [0.2, -0.4, 0.2], [0.2, -0.2, 0.4]]}

C/N=C(/CCc1ccccc1)c1ccccc1

{"atoms": ["C", "N", "C", "C", "C", "C", "C", "C", "C", "C", "C", "C", "C", "C", "C", "C", "C", "H", "H", "H", "H", "H", "H", "H", "H", "H", "H", "H", "H", "H", "H", "H", "H", "H"],
 "positions": [[0.356, 0.78, -3.029], [-0.679, 0.07, -2.302], [-0.386, -0.683, -1.316], [-1.537, -1.344, -0.58], [-2.601, -0.337, -0.131], [-2.04, 0.623, 0.882], [-1.516, 1.856, 0.492], [-0.908, 2.697, 1.418], [-0.819, 2.318, 2.753], [-1.352, 1.098, 3.158], [-1.956, 0.26, 2.227], [0.99, -0.979, -0.822], [1.351, -0.641, 0.485], [2.63, -0.919, 0.952], [3.553, -1.56, 0.13], [3.194, -1.913, -1.166], [1.922, -1.617, -1.641], [1.34, 0.759, -2.558], [0.036, 1.815, -3.142], [0.435, 0.361, -4.032], [-1.988, -2.077, -1.252], [-1.154, -1.888, 0.284], [-3.444, -0.879, 0.3], [-2.957, 0.204, -1.007], [-1.578, 2.148, -0.549], [-0.504, 3.647, 1.097], [-0.346, 2.971, 3.474], [-1.299, 0.801, 4.196], [-2.49, -0.977, 2.642], [0.633, -0.15, 1.13], [2.904, -0.642, 1.961], [4.543, -1.784, 0.499], [3.904, -2.417, -1.807], [1.643, -1.889, -2.651]],
 "forces": [[0.0, 0.2, 0.7], [0.2, 0.0, 0.0], [-0.3, 0.0, -0.4], [0.5, -0.3, 0.3], [-0.3, 0.7, -1.2], [-5.0, -10.1, 1.5], [1.0, 1.4, 1.2], [0.3, 0.7, 0.1], [-0.3, 0.4, -2.0], [-2.6, -7.3, 4.0], [-34.2, -79.1, 27.2], [0.3, 0.1, 0.0], [-0.2, -0.1, -0.1], [0.3, -0.1, 0.3], [-0.5, 0.4, 0.3], [0.5, -0.2, -0.2], [-0.4, -0.3, -0.7], [-0.1, 0.0, 0.0], [0.1, 0.0, -0.2], [0.1, -0.2, -0.3], [-0.1, 0.1, 0.1], [-0.3, 0.2, 0.0], [0.4, 0.4, 0.4], [0.2, -0.1, 0.2], [-0.2, -0.8, 0.5], [-0.1, -0.4, 0.1], [-0.5, -0.7, 0.0], [0.2, 0.2, 0.2], [41.1, 94.7, -32.2], [0.0, 0.0, 0.1], [-0.1, 0.0, -0.3], [0.3, -0.1, 0.0], [-0.2, 0.1, 0.1], [0.1, 0.2, 0.5]]}